## Computed proton affinities (isolated molecules, 298.15 K, ±0.5 kcal/mol)

### NC(=O)C1CCCCc2c(S)nnnc2C1

ion formed: atom; proton affinity (kcal/mol)
NC(=O)C1CCCCc2c(S)nn[nH+]c2C1: N; 231.3
NC(=O)C1CCCCc2c(S)n[nH+]nc2C1: N; 224.1
NC(=O)C1CCCCc2c(nn[nH+]c2S)C1: N; 219.1
NC(=[OH+])C1CCCCc2c(S)nnnc2C1: O; 217.8
NC(=O)C1CCCCc2c([SH2+])nnnc2C1: S; 177.5

### NC(=O)C1CCCN1

NC(=O)C1CCC[NH2+]1: N; 229.8
NC(=[OH+])C1CCCN1: O; 222.3

### NC(=O)C1CCCNC1S(N)(=O)=O

NC(=O)C1CCC[NH2+]C1S(N)(=O)=O: N; 226.7
NC(=[OH+])C1CCCNC1S(N)(=O)=O: O; 216.2

### NC(=O)C1CCCS1

NC(=[OH+])C1CCCS1: O; 214.3
NC(=O)C1CCC[SH+]1: S; 205.4

### NC(=O)C1CCc2nc(CCO)cnc21

NC(=O)C1CCc2nc(CCO)c[nH+]c21: N; 227.5
NC(=O)C1CCc2[nH+]c(CCO)cnc21: N; 227.0
NC(=[OH+])C1CCc2nc(CCO)cnc21: O; 221.0

### NC(=O)C1CNCN1

NC(=O)C1CNC[NH2+]1: N; 226.8
NC(=O)C1C[NH2+]CN1: N; 225.9
NC(=[OH+])C1CNCN1: O; 219.7

### NC(=O)C1CNNC1

NC(=O)C1CN[NH2+]C1: N; 227.5

### NC(=O)C1CNOC1

NC(=O)C1C[NH2+]OC1: N; 222.1
NC(=[OH+])C1CNOC1: O; 210.5

### NC(=O)C1Cc2cccc(CO)c2C1

NC(=[OH+])C1Cc2cccc(CO)c2C1: O; 223.1